## Proton affinities, calculated (isolated molecules, 298.15 K, machine-learned potential, ±3 kJ/mol)

### CC(CC(=O)O)OC(=O)CN(C)C

| ion formed | atom | proton affinity (kJ/mol) |
| --- | --- | --- |
| CC(CC(=O)O)OC(=O)C[NH+](C)C | N | 987.7 |

### CC(CC(F)(F)F)OC(=O)Cc1ccc(Cl)cc1

| ion formed | atom | proton affinity (kJ/mol) |
| --- | --- | --- |
| CC(CC(F)(F)F)OC(=[OH+])Cc1ccc(Cl)cc1 | O | 853.2 |
| CC(CC(F)(F)F)[OH+]C(=O)Cc1ccc(Cl)cc1 | O | 768.3 |